## Bond dissociation enthalpy by substituent, calculated (gas phase, 298.15 K, from a machine-learned potential, ±0.5 kcal/mol)

substituent,molecule,product,bond dissociation enthalpy (kcal/mol)
carbamoyl,NC(=O)CNCF,NC(=O)C[N]CF + [H],98.3
tert-butyl,CC(C)(C)CNCF,CC(C)(C)C[N]CF + [H],98.3
isopropyl,CC(C)CNCF,CC(C)C[N]CF + [H],98.9
H,CNCF,C[N]CF + [H],99.1
ethyl,CCCNCF,CCC[N]CF + [H],99.1
hydroxymethyl,OCCNCF,OCC[N]CF + [H],99.3
methylthio,CSCNCF,CSC[N]CF + [H],99.5
methyl,CCNCF,CC[N]CF + [H],99.5
aminomethyl,NCCNCF,NCC[N]CF + [H],99.6
dimethylamino,CN(C)CNCF,CN(C)C[N]CF + [H],99.7
benzyl,FCNCCc1ccccc1,FC[N]CCc1ccccc1 + [H],100.1
amino,NCNCF,NC[N]CF + [H],100.1
phenyl,FCNCc1ccccc1,FC[N]Cc1ccccc1 + [H],100.1
trifluoromethyl,FCNCC(F)(F)F,FC[N]CC(F)(F)F + [H],100.2
vinyl,C=CCNCF,C=CC[N]CF + [H],100.3
methoxy,COCNCF,COC[N]CF + [H],100.3
methylsulfonyl,CS(=O)(=O)CNCF,CS(=O)(=O)C[N]CF + [H],100.5
ethynyl,C#CCNCF,C#CC[N]CF + [H],100.5
mercapto,FCNCS,FC[N]CS + [H],100.5
cyclopropyl,FCNCC1CC1,FC[N]CC1CC1 + [H],100.7
bromo,FCNCBr,FC[N]CBr + [H],100.9
carboxy,O=C(O)CNCF,O=C(O)C[N]CF + [H],101.1
acetyl,CC(=O)CNCF,CC(=O)C[N]CF + [H],101.1
formyl,O=CCNCF,O=CC[N]CF + [H],101.2
cyano,N#CCNCF,N#CC[N]CF + [H],101.3
chloro,FCNCCl,FC[N]CCl + [H],101.5
methoxycarbonyl,COC(=O)CNCF,COC(=O)C[N]CF + [H],101.8
fluoro,FCNCF,FC[N]CF + [H],102.3
hydroxy,OCNCF,OC[N]CF + [H],102.5
acetamido,CC(=O)NCNCF,CC(=O)NC[N]CF + [H],102.6
nitro,O=[N+]([O-])CNCF,O=[N+]([O-])C[N]CF + [H],104.0
acetoxy,CC(=O)OCNCF,CC(=O)OC[N]CF + [H],104.3

substituent,molecule,product,bond dissociation enthalpy (kcal/mol)
phenyl,COP(=O)(CC(=O)NCc1ccccc1)OC,COP(=O)(CC(=O)N[CH]c1ccccc1)OC + [H],84.3
carboxy,COP(=O)(CC(=O)NCC(=O)O)OC,COP(=O)(CC(=O)N[CH]C(=O)O)OC + [H],86.4
nitro,COP(=O)(CC(=O)NC[N+](=O)[O-])OC,COP(=O)(CC(=O)N[CH][N+](=O)[O-])OC + [H],90.9
mercapto,COP(=O)(CC(=O)NCS)OC,COP(=O)(CC(=O)N[CH]S)OC + [H],92.2
H,CNC(=O)CP(=O)(OC)OC,[CH2]NC(=O)CP(=O)(OC)OC + [H],93.3
acetamido,COP(=O)(CC(=O)NCNC(C)=O)OC,COP(=O)(CC(=O)N[CH]NC(C)=O)OC + [H],93.9
methylsulfonyl,COP(=O)(CC(=O)NCS(C)(=O)=O)OC,COP(=O)(CC(=O)N[CH]S(C)(=O)=O)OC + [H],94.5
acetoxy,COP(=O)(CC(=O)NCOC(C)=O)OC,COP(=O)(CC(=O)N[CH]OC(C)=O)OC + [H],99.0